Distorted molecules: computed positions (Å) and forces (kcal/mol/Å, ±0.2); atoms in the order of the SMILES, hydrogens last

## CC(=O)C[C@@H](F)c1ccc(Cl)cc1

Energy above the relaxed shape: 3.6 kcal/mol

atom x y z Fx Fy Fz
C1 3.250 -0.695 -0.165 -0.1 -0.2 -0.6
C2 2.177 0.289 -0.542 -0.2 0.1 0.0
O3 2.152 1.417 -0.099 0.1 0.1 0.0
C4 1.131 -0.201 -1.521 -0.5 -0.5 0.6
C5 -0.141 0.627 -1.502 0.9 0.3 -0.2
F6 -0.870 0.278 -2.638 -0.2 -0.1 -0.1
C7 -0.980 0.380 -0.280 -0.2 0.1 -0.2
C8 -0.864 1.208 0.833 0.2 0.5 0.4
C9 -1.607 0.958 1.982 0.6 0.3 -0.1
C10 -2.473 -0.125 2.003 0.7 0.7 -0.7
Cl11 -3.410 -0.440 3.425 0.2 -0.1 -0.3
C12 -2.610 -0.958 0.900 55.4 67.2 -2.2
C13 -1.857 -0.702 -0.238 0.8 1.1 0.5
H14 3.628 -1.209 -1.048 -0.1 0.1 0.3
H15 4.055 -0.185 0.353 0.2 0.0 0.3
H16 2.815 -1.452 0.490 0.0 0.0 0.0
H17 0.902 -1.252 -1.334 0.1 0.3 0.0
H18 1.574 -0.145 -2.519 0.2 0.1 -0.4
H19 0.103 1.684 -1.584 0.0 -0.1 0.0
H20 -0.182 2.047 0.807 -0.4 -0.5 0.0
H21 -1.520 1.596 2.848 0.0 0.2 0.2
H22 -3.245 -1.721 0.933 -57.6 -69.7 2.7
H23 -1.968 -1.336 -1.107 0.0 -0.1 -0.1

## CC(=O)O[C@@H](C#N)Cc1ccc(N)cc1

Energy above the relaxed shape: 9.5 kcal/mol

atom x y z Fx Fy Fz
C1 0.067 -4.840 -0.908 22.4 -38.9 15.1
C2 -0.328 -3.437 -0.611 30.5 -34.9 17.2
O3 -1.360 -2.961 -0.932 -28.7 31.1 -7.1
O4 0.642 -2.847 0.148 -21.0 13.9 2.0
C5 0.309 -1.469 0.505 36.9 -16.5 -19.2
C6 1.053 -1.192 1.751 -23.4 -6.3 -37.2
N7 1.650 -0.962 2.698 17.3 6.6 27.9
C8 0.747 -0.587 -0.667 16.8 61.2 48.8
C9 0.314 0.876 -0.316 15.0 -14.5 -6.8
C10 1.155 1.812 0.317 7.9 -32.9 -7.8
C11 0.709 3.069 0.635 13.8 13.5 10.4
C12 -0.595 3.465 0.336 9.7 -9.9 -4.1
N13 -0.990 4.758 0.575 14.5 34.2 31.4
C14 -1.427 2.560 -0.310 -5.2 14.4 0.2
C15 -0.963 1.296 -0.618 -33.5 -21.4 -17.3
H16 -0.713 -5.386 -1.469 11.1 12.9 5.0
H17 0.250 -5.409 0.071 -5.8 21.0 -30.3
H18 1.044 -4.857 -1.447 -18.5 -0.7 7.3
H19 -0.741 -1.360 0.644 -17.6 -1.8 6.0
H20 1.846 -0.574 -0.768 -11.6 -8.9 -0.9
H21 0.271 -0.892 -1.559 -10.8 -11.0 -19.8
H22 2.174 1.495 0.553 -6.3 6.6 0.3
H23 1.414 3.765 1.113 -11.1 -5.6 -4.9
H24 -1.977 4.898 0.685 -3.4 -0.6 -0.1
H25 -0.463 5.223 1.348 -18.0 -14.8 -26.3
H26 -2.413 2.914 -0.610 2.7 -8.2 1.6
H27 -1.677 0.605 -1.126 16.5 11.4 8.9

## O=C(O)CC[SiH2][SiH3]

Energy above the relaxed shape: 14.5 kcal/mol

atom x y z Fx Fy Fz
O1 1.773 -0.308 0.442 18.1 15.3 9.6
C2 1.672 0.581 -0.361 -17.2 -4.5 -33.9
O3 2.449 1.720 -0.451 4.3 -38.7 32.8
C4 0.624 0.532 -1.486 -37.5 -1.4 85.1
C5 -0.396 -0.674 -1.295 2.1 33.5 -54.6
Si6 -1.728 -0.472 -0.017 44.2 -33.2 50.1
Si7 -0.758 -0.421 2.238 -14.8 -2.6 -26.6
H8 3.111 1.589 0.274 -13.5 9.5 -17.7
H9 1.136 0.522 -2.376 21.3 -0.5 -50.7
H10 0.117 1.488 -1.335 -3.7 1.1 -14.1
H11 -1.021 -0.707 -2.270 27.0 -5.3 27.2
H12 0.210 -1.562 -1.208 -4.8 -10.9 0.9
H13 -2.380 0.740 -0.206 -23.9 37.7 -10.3
H14 -2.667 -1.603 -0.017 -3.0 -1.7 -4.9
H15 0.034 0.772 2.514 0.9 9.1 0.8
H16 -1.899 -0.498 3.160 -2.8 1.6 6.2
H17 0.118 -1.555 2.487 3.2 -9.2 0.3